**Isomers of C16H28F3N3O2 (computed, gas phase, 298.15 K, from a machine-learned potential, ±4 kJ/mol)**

isomer: ΔH relative to the lowest isomer listed (kJ/mol)
NC[C@@H]1[C@@H]2[C@@H](N)CCC[C@@H](N)[C@@]21O[C@@H](OC(F)(F)F)C1CCCC1: 0
CC/C(=N\C1CCCC1)[C@@]1(NO)CCCC[C@]1(OCN)C(F)(F)F: 116